A relaxed molecule, computed positions (Å). Atoms in the order of the SMILES, hydrogens last

**C=C(/C=C/C(=O)O)CC(=O)O**

Angles: C1–C2–C3 120°, C1–C2–C8 122°, C3–C2–C8 119°, C2–C3–C4 125°, C3–C4–C5 120°, C4–C5–O6 126°, C4–C5–O7 111°, O6–C5–O7 123°, C2–C8–C9 113°, C8–C9–O10 126°, C8–C9–O11 111°, O10–C9–O11 123°

C3=C4 E: C2 and C5 on opposite sides

atom x y z
C1 -1.364 2.245 -0.311
C2 -0.870 1.013 -0.124
C3 0.295 0.824 0.727
C4 0.866 -0.357 1.006
C5 2.045 -0.410 1.888
O6 2.577 0.530 2.423
O7 2.484 -1.678 2.042
C8 -1.494 -0.188 -0.770
C9 -0.633 -0.776 -1.862
O10 0.193 -0.185 -2.502
O11 -0.929 -2.077 -2.069
H12 -0.905 3.103 0.158
H13 -2.227 2.417 -0.937
H14 0.734 1.711 1.171
H15 0.508 -1.296 0.611
H16 3.251 -1.627 2.626
H17 -2.442 0.088 -1.235
H18 -1.713 -0.968 -0.042
H19 -0.373 -2.369 -2.802